## Enthalpies of isomers, calculated (gas phase, 298.15 K)

### C11H10N2O (±0.2 kcal/mol)

isomer: ΔH relative to the lowest isomer listed (kcal/mol)
N#Cc1ccc([C@H]2N[C@@H]2[C@@H]2CO2)cc1: 0.0
N#Cc1ccc([C@H]2N[C@H]2[C@@H]2CO2)cc1: 2.1
N#Cc1ccc([C@H]2N[C@@H]2[C@H]2CO2)cc1: 0.7
N#Cc1ccc([C@H]2N[C@H]2[C@H]2CO2)cc1: 2.3

### C10H7N5O3S (±0.8 kcal/mol)

N#Cc1nc(S)nnc1C(=O)Cc1cocc1NO: 62.9
CS(=O)(=O)c1cc(C#Cc2cnnnc2)c(O)nn1: 81.1
O=Cc1ccccc1S(=O)(=O)NC#Cc1nnn[nH]1: 54.3
O=S(=O)(Nc1nnco1)c1cnc2ccncc2c1: 0.0
C#Cc1nnn(CC(=O)c2cnsc2C(=O)OC)n1: 44.4

### C19H33NO2S (±1 kcal/mol)

O[C@H]([C@@H]1C[C@H](CSC2CCCC2)C1)N1CC[C@H]2COCCC[C@H]21: 37.0
C1CCCC(CO[C@H]2CC[C@H]3[C@H](NC2)[C@H]2CCOCS[C@H]32)CC1: 45.1
O=S(=O)(C1CCCCC1)[C@]12CCN[C@H]1[C@H]1CCCCC[C@@H]1CC2: 0.0
CC(C)CC(C)(C)[C@]1(S)CCCc2c1oc(N(C)C)c2CCO: 18.1

### C15H16N6O2 (±0.3 kcal/mol)

C[C@H](Oc1cncc2[nH]cc(NO)c12)[C@@H]1CCc2ncnnc21: 0.0
C[C@H](Oc1cncc2[nH]cc(NO)c12)[C@H]1CCc2ncnnc21: 0.2